**Calculated electron affinities of radicals (isolated molecules, 298.15 K, machine-learned potential, ±0.6 kcal/mol)**

radical	anion	electron affinity (kcal/mol)
[CH2]C(=O)Nc1cc(CO)ccc1F	[CH2-]C(=O)Nc1cc(CO)ccc1F	49.5
CC(=O)[N]c1cc(CO)ccc1F	CC(=O)[N-]c1cc(CO)ccc1F	67.8
CC(=O)Nc1cc(C[O])ccc1F	CC(=O)Nc1cc(C[O-])ccc1F	54.7